**Proton affinities of CC(=O)NC=CN=[N+]=[N-], calculated (gas phase, 298.15 K, ±0.02 eV)**

| ion formed | atom | proton affinity (eV) |
| --- | --- | --- |
| CC(=[OH+])NC=CN=[N+]=[N-] | O | 9.187 |